## Acidities, computed (isolated molecules, 298.15 K, ±0.5 kcal/mol)

### CCOC(=O)C(O)C=O

ion formed: atom | deprotonation enthalpy (kcal/mol)
- CCOC(=O)[C-](O)C=O: C | 336.9
- CCOC(=O)C([O-])C=O: O | 357.4

### CCOC(=O)C(O)CC

- CCOC(=O)C([O-])CC: O | 369.8
- CCOC(=O)[C-](O)CC: C | 371.4

### CCOC(=O)C(O)CO

- CCOC(=O)C([O-])CO: O | 359.5
- CCOC(=O)C(O)C[O-]: O | 360.2
- CCOC(=O)[C-](O)CO: C | 365.7

### CCOC(=O)C(O)Cl

- CCOC(=O)[C-](O)Cl: C | 370.7

### CCOC(=O)C(O)NC(C)=O

- CCOC(=O)C(O)[N-]C(C)=O: N | 349.5
- CCOC(=O)C([O-])NC(C)=O: O | 354.1
- CCOC(=O)[C-](O)NC(C)=O: C | 360.8
- [CH2-]C(=O)NC(O)C(=O)OCC: C | 366.0

### CCOC(=O)C(O)S

- CCOC(=O)C(O)[S-]: S | 339.3
- CCOC(=O)[C-](O)S: C | 361.2

### CCOC(=O)C(O)S(C)(=O)=O

- CCOC(=O)C([O-])S(C)(=O)=O: O | 342.8
- CCOC(=O)[C-](O)S(C)(=O)=O: C | 349.8
- [CH2-]S(=O)(=O)C(O)C(=O)OCC: C | 353.3

### CN(C)C(O)C(=O)OCC(=O)O

- CN(C)C(O)C(=O)OCC(=O)[O-]: O | 330.5
- CN(C)[C-](O)C(=O)OCC(=O)O: C | 348.4
- CN(C)C(O)C(=O)O[CH-]C(=O)O: C | 356.7

### CN(C)C(O)C(=O)OCC(C)(C)C

- CN(C)C([O-])C(=O)OCC(C)(C)C: O | 361.9
- CN(C)[C-](O)C(=O)OCC(C)(C)C: C | 372.2

### CN(C)C(O)C(=O)OCC1CC1

- CN(C)C([O-])C(=O)OCC1CC1: O | 362.0
- CN(C)[C-](O)C(=O)OCC1CC1: C | 372.8

### CN(C)C(O)C(=O)OCC=O

- CN(C)C(O)C(=O)O[CH-]C=O: C | 350.6
- CN(C)C([O-])C(=O)OCC=O: O | 357.3
- CN(C)[C-](O)C(=O)OCC=O: C | 366.3

### CN(C)C(O)C(=O)OCCl

- CN(C)C([O-])C(=O)OCCl: O | 353.3
- CN(C)[C-](O)C(=O)OCCl: C | 360.7